Calculated conformers (isolated molecules, atoms numbered as in the SMILES, hydrogens last, ±0.4 kJ/mol)

O=C(COC[C@H]1CNC[C@@H]1CCO)Nc1nnsn1:

conformer,shape,relative energy (kJ/mol)
1,O1-C2-C3-O4 4°; C2-C3-O4-C5 -173°; C3-O4-C5-C6 178°; O4-C5-C6-C7 -174°; C9-C10-C11-C12 172°; hydrogen bond O13-H···O1 1.98 Å,0.0
2,O1-C2-C3-O4 -177°; C2-C3-O4-C5 -180°; C3-O4-C5-C6 -176°; O4-C5-C6-C7 61°; C9-C10-C11-C12 76°,6.7
3,O1-C2-C3-O4 -163°; C2-C3-O4-C5 82°; C3-O4-C5-C6 -178°; O4-C5-C6-C7 -60°; C9-C10-C11-C12 -73°,11.6
4,O1-C2-C3-O4 -178°; C2-C3-O4-C5 -176°; C3-O4-C5-C6 -177°; O4-C5-C6-C7 71°; C9-C10-C11-C12 -57°,12.8
5,O1-C2-C3-O4 -178°; C2-C3-O4-C5 -178°; C3-O4-C5-C6 -178°; O4-C5-C6-C7 61°; C9-C10-C11-C12 75°; hydrogen bond N14-H···O4 2.03 Å,14.1

O=C(CO/N=C/c1cnoc1)[C@H]1CCCC[C@H]2CNCC[C@H]21:

conformer,shape,relative energy (kJ/mol)
1,O1-C2-C3-O4 -159°; C2-C3-O4-N5 68°; C3-O4-N5-C6 -178°; N5-C6-C7-C8 1°; O1-C2-C12-C13 -113°; C16 on C17 axial; C12 on C22 equatorial,0.0
2,O1-C2-C3-O4 -20°; C2-C3-O4-N5 -68°; C3-O4-N5-C6 169°; N5-C6-C7-C8 -1°; O1-C2-C12-C13 -35°; C16 on C17 axial; C12 on C22 equatorial,10.0
3,O1-C2-C3-O4 13°; C2-C3-O4-N5 68°; C3-O4-N5-C6 -171°; N5-C6-C7-C8 -4°; O1-C2-C12-C13 -89°; C16 on C17 axial; C12 on C22 equatorial,16.7
4,O1-C2-C3-O4 -96°; C2-C3-O4-N5 74°; C3-O4-N5-C6 -174°; N5-C6-C7-C8 -1°; O1-C2-C12-C13 -9°; C16 on C17 axial; C12 on C22 equatorial,22.4
5,O1-C2-C3-O4 -13°; C2-C3-O4-N5 81°; C3-O4-N5-C6 -167°; N5-C6-C7-C8 -177°; O1-C2-C12-C13 -138°; C16 on C17 axial; C12 on C22 equatorial,23.2

O=C(CO/N=C/c1cnoc1)[C@H]1CCCC[C@H]2CNCC[C@@H]21:

conformer,shape,relative energy (kJ/mol)
1,O1-C2-C3-O4 -153°; C2-C3-O4-N5 -163°; C3-O4-N5-C6 -174°; N5-C6-C7-C8 0°; O1-C2-C12-C13 -115°; C16 on C17 equatorial; C12 on C22 equatorial,0.0
2,O1-C2-C3-O4 -154°; C2-C3-O4-N5 -93°; C3-O4-N5-C6 174°; N5-C6-C7-C8 0°; O1-C2-C12-C13 -98°; C16 on C17 equatorial; C12 on C22 equatorial,1.3
3,O1-C2-C3-O4 -153°; C2-C3-O4-N5 -154°; C3-O4-N5-C6 -170°; N5-C6-C7-C8 -171°; O1-C2-C12-C13 -114°; C16 on C17 equatorial; C12 on C22 equatorial,9.3
4,O1-C2-C3-O4 -13°; C2-C3-O4-N5 -71°; C3-O4-N5-C6 170°; N5-C6-C7-C8 2°; O1-C2-C12-C13 67°; C16 on C17 equatorial; C12 on C22 equatorial,10.6
5,O1-C2-C3-O4 2°; C2-C3-O4-N5 -75°; C3-O4-N5-C6 169°; N5-C6-C7-C8 1°; O1-C2-C12-C13 -83°,16.5

O=C(CO/N=C/c1cnoc1)[C@H]1CCCC[C@@H]2CNCC[C@H]21:

conformer,shape,relative energy (kJ/mol)
1,O1-C2-C3-O4 -27°; C2-C3-O4-N5 -65°; C3-O4-N5-C6 171°; N5-C6-C7-C8 -171°; O1-C2-C12-C13 -42°; C16 on C17 equatorial; C12 on C22 equatorial,0.0
2,O1-C2-C3-O4 158°; C2-C3-O4-N5 92°; C3-O4-N5-C6 -176°; N5-C6-C7-C8 0°; O1-C2-C12-C13 -59°; C16 on C17 equatorial; C12 on C22 equatorial,8.0
3,O1-C2-C3-O4 -165°; C2-C3-O4-N5 90°; C3-O4-N5-C6 -180°; N5-C6-C7-C8 179°; O1-C2-C12-C13 -23°; C16 on C17 equatorial; C12 on C22 equatorial,10.3
4,O1-C2-C3-O4 179°; C2-C3-O4-N5 -171°; C3-O4-N5-C6 -176°; N5-C6-C7-C8 2°; O1-C2-C12-C13 -18°; C16 on C17 equatorial; C12 on C22 equatorial,11.5
5,O1-C2-C3-O4 -4°; C2-C3-O4-N5 177°; C3-O4-N5-C6 180°; N5-C6-C7-C8 1°; O1-C2-C12-C13 -55°; C16 on C17 equatorial; C12 on C22 equatorial,12.0

O=C(CO/N=C/c1nnns1)[C@H]1CCCCN1:

conformer,shape,relative energy (kJ/mol)
1,O1-C2-C3-O4 -166°; C2-C3-O4-N5 73°; C3-O4-N5-C6 -178°; N5-C6-C7-N8 -179°; O1-C2-C12-C13 -103°; C2 on C12 equatorial,0.0
2,O1-C2-C3-O4 -163°; C2-C3-O4-N5 70°; C3-O4-N5-C6 177°; N5-C6-C7-N8 177°; O1-C2-C12-C13 -103°; C2 on C12 equatorial,0.1
3,O1-C2-C3-O4 -2°; C2-C3-O4-N5 -73°; C3-O4-N5-C6 173°; N5-C6-C7-N8 -179°; O1-C2-C12-C13 -13°; C2 on C12 equatorial,2.7
4,O1-C2-C3-O4 147°; C2-C3-O4-N5 165°; C3-O4-N5-C6 174°; N5-C6-C7-N8 180°; O1-C2-C12-C13 11°; C2 on C12 equatorial; hydrogen bond N17-H···O4 2.27 Å,7.6
5,O1-C2-C3-O4 -8°; C2-C3-O4-N5 176°; C3-O4-N5-C6 -179°; N5-C6-C7-N8 -178°; O1-C2-C12-C13 -144°; C2 on C12 equatorial,8.0

O=C(CO/N=C\c1nnns1)[C@H]1CCCCN1:

conformer,shape,relative energy (kJ/mol)
1,O1-C2-C3-O4 7°; C2-C3-O4-N5 -179°; C3-O4-N5-C6 178°; N5-C6-C7-N8 -179°; O1-C2-C12-C13 18°; C2 on C12 axial,0.0
2,O1-C2-C3-O4 153°; C2-C3-O4-N5 -69°; C3-O4-N5-C6 176°; N5-C6-C7-N8 -178°; O1-C2-C12-C13 8°; C2 on C12 equatorial; hydrogen bond N17-H···O4 2.27 Å,0.2
3,O1-C2-C3-O4 -6°; C2-C3-O4-N5 -179°; C3-O4-N5-C6 -177°; N5-C6-C7-N8 180°; O1-C2-C12-C13 -143°; C2 on C12 equatorial,1.0
4,O1-C2-C3-O4 -145°; C2-C3-O4-N5 -157°; C3-O4-N5-C6 -179°; N5-C6-C7-N8 -177°; O1-C2-C12-C13 -130°; C2 on C12 equatorial,1.5
5,O1-C2-C3-O4 -157°; C2-C3-O4-N5 -79°; C3-O4-N5-C6 162°; N5-C6-C7-N8 -179°; O1-C2-C12-C13 -12°; C2 on C12 equatorial,2.5